A distorted molecule, calculated positions (Å), displacements from the relaxed shape (Å), forces (eV/Å, ±0.009) and work on the way back, half of force times distance (eV). Atoms in the order of the SMILES, hydrogens last

CS(=O)(=O)Oc1ccc(C(=O)O)cc1

atom  x (Å)   y (Å)   z (Å)   dx (Å)  dy (Å)  dz (Å)  Fx (eV/Å)  Fy (eV/Å)  Fz (eV/Å)  work (eV)
C1    -3.075  0.813   1.229   -0.094  -0.013  0.057   8.593      3.652      -7.815     0.650
S2    -1.669  1.322   2.368   0.016   -0.054  0.143   -7.234     13.046     -19.908    1.834
O3    -1.940  2.512   2.868   0.134   -0.057  -0.011  -1.309     7.875      4.154      0.335
O4    -1.299  0.286   2.904   -0.115  0.027   -0.045  8.697      -21.425    12.545     1.072
O5    -0.555  1.740   1.006   0.029   -0.114  -0.155  -4.487     4.024      5.067      0.687
C6    0.186   0.899   0.422   0.102   -0.004  0.033   -0.638     0.058      -2.002     0.066
C7    0.067   0.927   -0.932  0.220   0.003   0.046   -4.143     1.722      -2.725     0.516
C8    0.669   0.007   -1.751  0.134   -0.030  0.041   -6.419     6.797      -5.931     0.654
C9    1.495   -0.781  -1.263  0.050   0.077   -0.031  7.704      -8.764     6.411      0.244
C10   2.199   -1.808  -2.118  0.045   -0.023  0.029   -0.005     1.286      1.233      -0.003
O11   2.038   -1.855  -3.301  0.039   -0.037  0.040   -0.035     -0.461     -0.760     0.007
O12   3.099   -2.647  -1.489  0.091   -0.041  0.015   -2.718     4.625      4.672      0.183
C13   1.700   -0.937  0.220   0.027   -0.077  0.077   -4.620     5.865      -1.704     0.354
C14   0.928   0.054   1.083   -0.066  0.025   0.117   5.497      -6.429     -1.786     0.366
H15   -2.626  -0.023  0.371   -0.017  -0.042  -0.176  -1.172     2.320      2.776      0.283
H16   -3.351  1.749   0.601   -0.026  0.082   0.024   0.211      -1.686     1.344      0.056
H17   -3.742  0.443   1.754   0.030   -0.021  -0.068  -6.514     -3.430     4.816      0.225
H18   -0.923  1.594   -1.356  -0.068  -0.042  0.030   3.270      -1.723     1.189      0.057
H19   0.344   0.119   -2.878  -0.038  0.093   -0.017  1.196      -0.807     2.282      0.080
H20   3.260   -3.118  -2.197  -0.151  0.038   -0.010  2.259      -4.617     -5.377     0.231
H21   2.310   -1.528  0.764   -0.072  0.025   0.196   2.110      -2.294     0.753      0.031
H22   1.080   -0.063  2.124   -0.074  -0.108  0.091   -0.243     0.363      0.767      -0.024

Sum of the work: 7.904 eV. Energy above the relaxed shape: 7.576 eV